Bond dissociation enthalpy by substituent, calculated (gas phase, 298.15 K, ±2 kJ/mol):

substituent	molecule	product	bond dissociation enthalpy (kJ/mol)
carboxymethyl	O=CN(C[SiH3])CCC(=O)O	O=CN([CH][SiH3])CCC(=O)O + [H]	360
4-chlorophenyl	O=CN(C[SiH3])Cc1ccc(Cl)cc1	O=CN([CH][SiH3])Cc1ccc(Cl)cc1 + [H]	363
cyanomethyl	N#CCCN(C=O)C[SiH3]	N#CCCN([CH][SiH3])C=O + [H]	369
acetamido	CC(=O)NCN(C=O)C[SiH3]	CC(=O)NCN([CH][SiH3])C=O + [H]	370
trifluoromethyl	O=CN(C[SiH3])CC(F)(F)F	O=CN([CH][SiH3])CC(F)(F)F + [H]	372